# Computed acidities (isolated molecules, 298.15 K, from a machine-learned potential, ±0.019 eV)

## Sc1csc(Br)n1

| ion formed | atom | deprotonation enthalpy (eV) |
| --- | --- | --- |
| [S-]c1csc(Br)n1 | S | 14.443 |

## Sc1csc(C2CC2)n1

| ion formed | atom | deprotonation enthalpy (eV) |
| --- | --- | --- |
| [S-]c1csc(C2CC2)n1 | S | 14.725 |

## Sc1csc(Cl)n1

| ion formed | atom | deprotonation enthalpy (eV) |
| --- | --- | --- |
| [S-]c1csc(Cl)n1 | S | 14.460 |

## Sc1cscn1

| ion formed | atom | deprotonation enthalpy (eV) |
| --- | --- | --- |
| [S-]c1cscn1 | S | 14.689 |

## Sc1nc(Br)cs1

| ion formed | atom | deprotonation enthalpy (eV) |
| --- | --- | --- |
| [S-]c1nc(Br)cs1 | S | 14.008 |

## Sc1nc(Cl)cs1

| ion formed | atom | deprotonation enthalpy (eV) |
| --- | --- | --- |
| [S-]c1nc(Cl)cs1 | S | 14.030 |

## C#Cc1ccc(S)nn1

| ion formed | atom | deprotonation enthalpy (eV) |
| --- | --- | --- |
| C#Cc1ccc([S-])nn1 | S | 14.278 |
| [C-]#Cc1ccc(S)nn1 | C | 15.712 |

## C#Cc1cccnn1

| ion formed | atom | deprotonation enthalpy (eV) |
| --- | --- | --- |
| [C-]#Cc1cccnn1 | C | 15.781 |